Calculated reaction enthalpies from bond strengths (isolated molecules, 298.15 K, bond dissociation enthalpies in kJ/mol, machine-learned potential, ±3 kJ/mol)

OC(=CCF)Cc1ccc(C(F)(F)F)cc1 + [H][H] -> FC(F)(F)c1ccccc1 + CC(O)=CCF; broken C-C in OC(=CCF)Cc1ccc(C(F)(F)F)cc1 381.7, H-H in [H][H] 435.4; formed C-H in FC(F)(F)c1ccccc1 473.1, C-H in CC(O)=CCF 376.0; ΔH 817.1 - 849.1 = -32.0 kJ/mol